Geometry, calculated (gas phase, Å, at the energy minimum)

40
C14H17N5O4
H 3.2565 2.3428 -1.4694
H 2.4878 3.8153 -2.0488
N 1.1080 3.9753 0.4382
C -1.6924 -3.3680 0.0661
N -0.0028 1.5508 1.6870
H 1.8020 -0.5735 0.4149
H 0.9129 3.9426 1.4289
C 2.5031 3.6669 0.1059
H 2.9715 2.9767 0.8130
H -0.6268 0.8208 1.9974
C -0.8535 -2.2618 -1.7239
N -3.8750 -4.1246 0.8278
C 1.8084 0.5148 0.4072
H -2.0861 -4.9128 1.5451
C -0.2779 1.7956 0.2931
H 0.6665 2.3458 -2.3585
C 0.7804 1.0503 -0.6041
C -0.4443 -1.2225 -0.8852
H -2.3007 -5.2427 -1.2025
C 2.4373 3.0377 -1.2870
H 2.0342 1.8605 2.1084
H 3.0979 4.5801 0.1077
H -1.5002 -2.3690 1.9672
C 0.1908 3.1459 -0.3238
C 1.0637 2.3882 -1.3485
O -4.7105 -4.3512 -0.0179
C -1.2978 -2.3317 0.9052
H -0.6327 3.7425 -0.7161
N -1.4746 -3.3371 -1.2456
O 0.3107 0.0217 -2.7129
H 1.4240 0.2820 2.5601
C 1.3746 1.0544 1.7945
H -1.3212 1.5843 0.0615
O -4.0384 -3.5175 1.8763
N -0.6677 -1.2588 0.4315
C -2.4235 -4.5949 0.5631
H -0.6714 -2.2064 -2.7867
H 2.8189 0.8278 0.1485
O -2.3981 -5.6244 -0.3174
C 0.2465 -0.0258 -1.5005
SMILES: O=C(c1cnc([C@H](O)[N+](=O)[O-])cn1)[C@]12CCN[C@H]1[C@H]1NCC[C@H]12

40
C14H17N5O4
H -2.2728 4.2670 -0.3396
H 0.6646 0.1679 2.2234
N 1.0670 -0.8954 -0.2000
C 2.5825 -3.9377 -1.8341
H 0.2647 1.3422 -1.7519
H 1.0380 2.0884 0.7931
C -0.9859 3.1266 0.7900
C -0.8638 0.9349 0.8518
C -1.9447 1.9774 1.2351
C -1.1785 2.9802 -1.5375
H -1.0222 0.9379 4.2108
H -0.9200 -0.6080 2.3753
C 0.0588 2.0766 0.3197
N 0.3317 -3.1195 -1.7192
H 0.9666 2.9257 -1.4291
C 1.9666 -1.7855 -0.6110
H 2.9986 -1.6245 -0.3299
H -1.6033 -2.3845 -1.5877
H 1.1431 -4.7178 -2.7663
C -0.2010 -1.1172 -0.5552
N 2.8888 -4.7928 -0.5803
O -2.3626 -0.2154 -0.6217
O 2.1087 -4.7078 -2.8437
C 0.1284 2.2697 -1.1968
H -2.5240 2.6276 3.1002
H -0.6938 3.7878 1.6070
H 3.5505 -3.5148 -2.0859
H -0.1543 2.1806 3.2961
N -1.3370 3.8865 -0.3978
C -0.4083 0.3395 2.1967
N -2.1670 1.7903 2.6583
C -1.2530 -0.1221 -0.1390
C 1.5947 -2.8913 -1.3693
H -1.9932 2.2515 -1.6255
O 2.2914 -5.8367 -0.4442
O 3.6946 -4.3028 0.1969
H -1.1213 3.5441 -2.4667
C -0.8856 1.3657 3.2193
C -0.5702 -2.2288 -1.3137
H -2.8768 1.9343 0.6722
SMILES: O=C(c1cnc([C@H](O)[N+](=O)[O-])cn1)[C@]12CCN[C@H]1[C@@H]1NCC[C@@H]12

40
C14H17N5O4
C 2.5011 -1.2825 -0.0047
H -0.0275 2.8092 -1.4130
C -2.8322 -1.4400 0.5967
N -0.5072 -1.5650 1.0540
H 2.2031 -2.5048 -1.8011
C 1.5778 -1.9776 -1.0772
C -0.4411 -0.2883 0.6826
N -4.7194 -2.1072 1.9898
H 2.0339 2.2642 -2.4717
O -5.0678 -1.3349 -0.2473
H 2.7487 2.5475 1.5386
H 1.3038 4.3456 -0.2453
C -4.2133 -2.0492 0.5290
N 0.6643 2.3840 -0.8137
H 2.6491 -0.0208 -2.1171
C 2.7876 1.5569 -0.4095
H 3.5488 -1.3815 -0.2850
H 2.3598 -1.7170 0.9822
C 2.6383 2.7788 0.4854
H 0.9011 -2.6887 -0.6129
H -1.7802 -3.1769 1.3116
C 1.2358 3.3331 0.1612
C -1.5827 0.4295 0.3145
C 1.7341 1.7485 -1.5566
H -1.5132 1.4734 0.0537
N -2.7746 -0.1496 0.2645
H 3.8018 1.3907 -0.7641
H 0.6418 -1.1453 -2.7291
N 0.7819 -0.8950 -1.7585
H -4.7523 -0.4184 -0.2345
C -1.7108 -2.1414 1.0060
O 1.0836 0.9424 1.9193
C 2.0541 0.1837 -0.1250
C 0.9041 0.3841 0.8557
O -5.4299 -1.2082 2.3834
O -4.3141 -3.0566 2.6440
C 1.7054 0.2070 -1.5924
H -4.1972 -3.0941 0.2344
H 0.6017 3.3604 1.0467
H 3.4019 3.5039 0.2056
SMILES: O=C(c1cnc([C@H](O)[N+](=O)[O-])cn1)[C@@]12CCN[C@H]1[C@H]1NCC[C@H]12